Conformers, calculated (isolated molecules, atoms numbered as in the SMILES, hydrogens last, ±0.004 eV)

CO[C@H]1CC[C@@H](C)[C@@H]1C(F)F

{"conformer": "1", "shape": "C1-O2-C3-C4 169°; C6-C8-C9-F10 175°", "energy_above_the_lowest_ev": 0.000}
{"conformer": "2", "shape": "C1-O2-C3-C4 80°; C6-C8-C9-F10 176°", "energy_above_the_lowest_ev": 0.015}
{"conformer": "3", "shape": "C1-O2-C3-C4 81°; C6-C8-C9-F10 58°", "energy_above_the_lowest_ev": 0.033}
{"conformer": "4", "shape": "C1-O2-C3-C4 166°; C6-C8-C9-F10 -179°", "energy_above_the_lowest_ev": 0.056}

CO[C@H]1CC[C@H](C)N[C@H](Cl)S1

{"conformer": "1", "shape": "C1-O2-C3-C4 159°", "energy_above_the_lowest_ev": 0.000}
{"conformer": "2", "shape": "C1-O2-C3-C4 163°", "energy_above_the_lowest_ev": 0.001}
{"conformer": "3", "shape": "C1-O2-C3-C4 164°", "energy_above_the_lowest_ev": 0.024}
{"conformer": "4", "shape": "C1-O2-C3-C4 162°", "energy_above_the_lowest_ev": 0.110}
{"conformer": "5", "shape": "C1-O2-C3-C4 -64°", "energy_above_the_lowest_ev": 0.115}

CO[C@H]1CC[C@@H](C)N[C@H](Cl)S1

{"conformer": "1", "shape": "C1-O2-C3-C4 162°", "energy_above_the_lowest_ev": 0.000}
{"conformer": "2", "shape": "C1-O2-C3-C4 162°", "energy_above_the_lowest_ev": 0.025}
{"conformer": "3", "shape": "C1-O2-C3-C4 84°; hydrogen bond N8-H···O2 2.11 Å", "energy_above_the_lowest_ev": 0.061}
{"conformer": "4", "shape": "C1-O2-C3-C4 162°", "energy_above_the_lowest_ev": 0.083}
{"conformer": "5", "shape": "C1-O2-C3-C4 -52°", "energy_above_the_lowest_ev": 0.149}

CO[C@H]1CC[C@@H](C)N[C@@H](Cl)S1

{"conformer": "1", "shape": "C1-O2-C3-C4 162°", "energy_above_the_lowest_ev": 0.000}
{"conformer": "2", "shape": "C1-O2-C3-C4 163°", "energy_above_the_lowest_ev": 0.033}
{"conformer": "3", "shape": "C1-O2-C3-C4 161°", "energy_above_the_lowest_ev": 0.056}
{"conformer": "4", "shape": "C1-O2-C3-C4 165°", "energy_above_the_lowest_ev": 0.096}
{"conformer": "5", "shape": "C1-O2-C3-C4 165°", "energy_above_the_lowest_ev": 0.117}

CO[C@H]1CC[C@H](/C=C\C(F)(F)F)C[C@H](F)C1

{"conformer": "1", "shape": "C1-O2-C3-C4 156°; C5-C6-C7-C8 114°; C7-C8-C9-F10 -60°", "energy_above_the_lowest_ev": 0.000}
{"conformer": "2", "shape": "C1-O2-C3-C4 65°; C5-C6-C7-C8 112°; C7-C8-C9-F10 -58°", "energy_above_the_lowest_ev": 0.018}
{"conformer": "3", "shape": "C1-O2-C3-C4 64°; C5-C6-C7-C8 122°; C7-C8-C9-F10 176°", "energy_above_the_lowest_ev": 0.018}
{"conformer": "4", "shape": "C1-O2-C3-C4 157°; C5-C6-C7-C8 126°; C7-C8-C9-F10 177°", "energy_above_the_lowest_ev": 0.030}
{"conformer": "5", "shape": "C1-O2-C3-C4 80°; C5-C6-C7-C8 112°; C7-C8-C9-F10 -58°", "energy_above_the_lowest_ev": 0.040}

CO[C@H]1CC[C@H](/C=N/O)[C@H]1/N=N/[C@@H]1C[C@H](P(C)C)SCCCN1C

{"conformer": "1", "shape": "C1-O2-C3-C4 172°; C5-C6-C7-N8 -117°; C7-N8-O9-H35 180°; C6-C10-N11-N12 -145°; N11-N12-C13-C14 -121°", "energy_above_the_lowest_ev": 0.000}
{"conformer": "2", "shape": "C1-O2-C3-C4 171°; C5-C6-C7-N8 -117°; C7-N8-O9-H35 179°; C6-C10-N11-N12 -141°; N11-N12-C13-C14 126°", "energy_above_the_lowest_ev": 0.002}
{"conformer": "3", "shape": "C1-O2-C3-C4 86°; C5-C6-C7-N8 -113°; C7-N8-O9-H35 178°; C6-C10-N11-N12 162°; N11-N12-C13-C14 -117°", "energy_above_the_lowest_ev": 0.051}
{"conformer": "4", "shape": "C1-O2-C3-C4 83°; C5-C6-C7-N8 1°; C7-N8-O9-H35 -179°; C6-C10-N11-N12 -122°; N11-N12-C13-C14 -104°", "energy_above_the_lowest_ev": 0.070}
{"conformer": "5", "shape": "C1-O2-C3-C4 84°; C5-C6-C7-N8 2°; C7-N8-O9-H35 -179°; C6-C10-N11-N12 -140°; N11-N12-C13-C14 -112°", "energy_above_the_lowest_ev": 0.074}